Deprotonation enthalpies, computed (isolated molecules, 298.15 K, ±0.5 kcal/mol)

NCCB(O)O:

ion formed	atom	deprotonation enthalpy (kcal/mol)
NCCB([O-])O	O	358.3

CC1CCN([N+](=O)[O-])C(=O)C1:

ion formed	atom	deprotonation enthalpy (kcal/mol)
CC1[CH-]C(=O)N([N+](=O)[O-])CC1	C	354.9

CNS(=O)(=O)c1cccc([N+](=O)[O-])c1:

ion formed	atom	deprotonation enthalpy (kcal/mol)
C[N-]S(=O)(=O)c1cccc([N+](=O)[O-])c1	N	334.5

O=CCNC(=O)OCF:

ion formed	atom	deprotonation enthalpy (kcal/mol)
O=CC[N-]C(=O)OCF	N	343.9
O=C[CH-]NC(=O)OCF	C	346.1

C=CCNC(=O)NCC(C)=O:

ion formed	atom	deprotonation enthalpy (kcal/mol)
C=CCNC(=O)N[CH-]C(C)=O	C	348.0
C=CCNC(=O)[N-]CC(C)=O	N	350.7
C=CCNC(=O)NCC([CH2-])=O	C	351.3
C=CC[N-]C(=O)NCC(C)=O	N	351.6

C=CC(NC=CC(C)(C)C)C1CCC1:

ion formed	atom	deprotonation enthalpy (kcal/mol)
C=CC([N-]C=CC(C)(C)C)C1CCC1	N	364.0

CSc1ncccc1C(=O)O:

ion formed	atom	deprotonation enthalpy (kcal/mol)
CSc1ncccc1C(=O)[O-]	O	334.5

OCc1ccc(C2CO2)o1:

ion formed	atom	deprotonation enthalpy (kcal/mol)
[O-]Cc1ccc(C2CO2)o1	O	368.8

N#CCC(=Cc1ccc([N+](=O)[O-])cc1)C1CC1:

ion formed	atom	deprotonation enthalpy (kcal/mol)
N#C[CH-]C(=Cc1ccc([N+](=O)[O-])cc1)C1CC1	C	331.2

CN(C)C1CCCC(S(C)(=O)=O)N1:

ion formed	atom	deprotonation enthalpy (kcal/mol)
[CH2-]S(=O)(=O)C1CCCC(N(C)C)N1	C	363.4
CN(C)C1CCC[C-](S(C)(=O)=O)N1	C	371.0